**Calculated tautomeric equilibria (gas phase, 298.15 K, ±2 kJ/mol)**

{"tautomer_a": "CCC(C(=O)OC)C(O)=NCCN", "tautomer_b": "CCC(C(=O)NCCN)C(=O)OC", "delta_h_a_to_b_kj_per_mol": -47, "delta_g_a_to_b_kj_per_mol": -53, "b_at_equilibrium": ">99"}
{"tautomer_a": "CCC(C(=O)OC)=C(O)NCCN", "tautomer_b": "CCC(C(=O)NCCN)C(=O)OC", "delta_h_a_to_b_kj_per_mol": -31, "delta_g_a_to_b_kj_per_mol": -34, "b_at_equilibrium": ">99"}
{"tautomer_a": "CCC(C(=O)NCCN)=C(O)OC", "tautomer_b": "CCC(C(=O)NCCN)C(=O)OC", "delta_h_a_to_b_kj_per_mol": -40, "delta_g_a_to_b_kj_per_mol": -43, "b_at_equilibrium": ">99"}
{"tautomer_a": "CCC(C(O)=NCCN)=C(O)OC", "tautomer_b": "CCC(C(=O)NCCN)C(=O)OC", "delta_h_a_to_b_kj_per_mol": -120, "delta_g_a_to_b_kj_per_mol": -124, "b_at_equilibrium": ">99"}
{"tautomer_a": "COC(O)=COC(=O)c1ccccc1", "tautomer_b": "COC(=O)COC(=O)c1ccccc1", "delta_h_a_to_b_kj_per_mol": -112, "delta_g_a_to_b_kj_per_mol": -112, "b_at_equilibrium": ">99"}
{"tautomer_a": "C=C(O)OCc1cccc(Oc2ccccc2)c1", "tautomer_b": "CC(=O)OCc1cccc(Oc2ccccc2)c1", "delta_h_a_to_b_kj_per_mol": -111, "delta_g_a_to_b_kj_per_mol": -112, "b_at_equilibrium": ">99"}
{"tautomer_a": "C=C(O)N=C(CS)NO", "tautomer_b": "CC(=O)NC(CS)N=O", "delta_h_a_to_b_kj_per_mol": -50, "delta_g_a_to_b_kj_per_mol": -54, "b_at_equilibrium": ">99"}
{"tautomer_a": "CC(O)=NC(CS)=NO", "tautomer_b": "CC(=O)NC(CS)N=O", "delta_h_a_to_b_kj_per_mol": 45, "delta_g_a_to_b_kj_per_mol": 41, "b_at_equilibrium": "<1"}
{"tautomer_a": "CC(O)=NC(CS)N=O", "tautomer_b": "CC(=O)NC(CS)N=O", "delta_h_a_to_b_kj_per_mol": -57, "delta_g_a_to_b_kj_per_mol": -57, "b_at_equilibrium": ">99"}
{"tautomer_a": "C=C(O)NC(CS)N=O", "tautomer_b": "CC(=O)NC(CS)N=O", "delta_h_a_to_b_kj_per_mol": -105, "delta_g_a_to_b_kj_per_mol": -109, "b_at_equilibrium": ">99"}
{"tautomer_a": "O=Cc1cc([N+](=O)[O-])cc(=S)[nH]1", "tautomer_b": "O=Cc1cc([N+](=O)[O-])cc(S)n1", "delta_h_a_to_b_kj_per_mol": -5, "delta_g_a_to_b_kj_per_mol": -7, "b_at_equilibrium": 95}
{"tautomer_a": "C=C(O)Oc1ccc(C#N)[nH]1", "tautomer_b": "CC(=O)Oc1ccc(C#N)[nH]1", "delta_h_a_to_b_kj_per_mol": -117, "delta_g_a_to_b_kj_per_mol": -119, "b_at_equilibrium": ">99"}